**Electron affinities of radicals, calculated (isolated molecules, 298.15 K, from a machine-learned potential, ±0.5 kcal/mol)**

| radical | anion | electron affinity (kcal/mol) |
| --- | --- | --- |
| c1n[nH]c2c1CCC[N]2 | c1n[nH]c2c1CCC[N-]2 | 32.2 |
| C1=N[N]C2=C1CCCN2 | c1n[n-]c2c1CCCN2 | 47.2 |
| COC(=O)C(=O)C(=O)[C](C)C | COC(=O)C(=O)C(=O)[C-](C)C | 53.6 |